# Heats of reaction (computed, isolated molecules, 298.15 K, machine-learned potential, ±5 kJ/mol)

| reaction | type | heat of reaction (kJ/mol) | Gibbs energy of reaction (kJ/mol) |
| --- | --- | --- | --- |
| C=Cc1cc(C(C)(CC#N)CC(F)F)cc2cc(SC)cnc12 + C ⇌ C=Cc1cc(C(C)(C)CC(F)F)cc2cc(SC)cnc12 + CC#N | exchange of groups with methane | 4.6 | -1.1 |
| C=Cc1cc(C(C)(CC#N)CC(F)F)cc2cc(SC)cnc12 + [H][H] ⇌ CCc1cc(C(C)(CC#N)CC(F)F)cc2cc(SC)cnc12 | hydrogenation of the C=C bond | -122.4 | -86.0 |
| C=Cc1cc(C(C)(CC#N)CC(F)F)cc2cc(SC)cnc12 + C ⇌ C=Cc1cc(C(CC#N)CC(F)F)cc2cc(SC)cnc12 + CC | exchange of groups with methane | 12.9 | 5.0 |
| C=Cc1cc(C(C)(CC#N)CC(F)F)cc2cc(SC)cnc12 + C=CC=C ⇌ CSc1cnc2c(C3CC=CCC3)cc(C(C)(CC#N)CC(F)F)cc2c1 | Diels-Alder reaction with 1,3-butadiene | -160.8 | -96.6 |
| C=Cc1cc(C(C)(CC#N)CC(F)F)cc2cc(SC)cnc12 + ClCl ⇌ C=Cc1cc(C(C)(CC#N)CC(F)F)c(Cl)c2cc(SC)cnc12 + Cl | chlorination of the aromatic ring | -103.4 | -98.3 |
| C=Cc1cc(C(C)(CC#N)CC(F)F)cc2cc(SC)cnc12 + ClCl ⇌ C=Cc1cc(C(C)(CC#N)C(Cl)C(F)F)cc2cc(SC)cnc12 + Cl | chlorination of a saturated carbon | -109.8 | -105.0 |
| C=Cc1cc(C(C)(CC#N)CC(F)F)cc2cc(SC)cnc12 + O ⇌ C=Cc1cc(C(C)(CC(N)=O)CC(F)F)cc2cc(SC)cnc12 | addition of water to the C≡N bond | -71.5 | -24.8 |
| C=Cc1cc(C(C)(CC#N)CC(F)F)cc2cc(SC)cnc12 + Br ⇌ CSc1cnc2c(C(C)Br)cc(C(C)(CC#N)CC(F)F)cc2c1 | addition of hydrogen bromide to the C=C bond | -76.5 | -29.3 |